**Enthalpies of isomers, computed (gas phase, 298.15 K)**

C8H7ClN4O3S (±1.1 kJ/mol):

| isomer | ΔH relative to the lowest isomer listed (kJ/mol) |
| --- | --- |
| NC(=O)C(=O)S[C@@H]1C[C@H](Cl)c2nnncc2O1 | 5 |
| NC(=O)C(=O)S[C@@H]1C[C@@H](Cl)c2nnncc2O1 | 0 |

C12H14ClNO (±1 kJ/mol):

| isomer | ΔH relative to the lowest isomer listed (kJ/mol) |
| --- | --- |
| CC(C)[C@@H]1NC(=O)[C@@H]1c1ccc(Cl)cc1 | 3 |
| CC(C)[C@@H]1NC(=O)[C@H]1c1ccc(Cl)cc1 | 0 |

C6H11BrO (±0.8 kJ/mol):

| isomer | ΔH relative to the lowest isomer listed (kJ/mol) |
| --- | --- |
| C[C@@H]1CCC[C@H](Br)O1 | 14 |
| C[C@@H]1CCC[C@@H](Br)O1 | 0 |

C6H5NO2 (±1.7 kJ/mol):

| isomer | ΔH relative to the lowest isomer listed (kJ/mol) |
| --- | --- |
| C#Cc1cc(OC)on1 | 318 |
| C#CCC(=O)[C@@H](O)C#N | 197 |
| N#C[C@@H]1C=C1CC(=O)O | 159 |
| O=Cc1cncc(O)c1 | 0 |

C16H24N4S (±4 kJ/mol):

| isomer | ΔH relative to the lowest isomer listed (kJ/mol) |
| --- | --- |
| CC(C)(C)[C@@H]1C[C@@H](NCc2ccc3snnc3c2)CCN1 | 29 |
| c1ccc2c(c1)CCC[C@@H]2NC[C@@H]1NC[C@H]2NCS[C@H]2N1 | 0 |

C4H8BrClO2S (±1.7 kJ/mol):

| isomer | ΔH relative to the lowest isomer listed (kJ/mol) |
| --- | --- |
| CS(=O)(=O)[C@@H](Br)CCCl | 2 |
| CS(=O)(=O)[C@@H](Cl)CCBr | 1 |
| CS(=O)(=O)C[C@@H](Br)CCl | 0 |